**Electron affinities of radicals, computed (isolated molecules, 298.15 K, ±2 kJ/mol)**

| radical | anion | electron affinity (kJ/mol) |
| --- | --- | --- |
| COc1ccc([O])nn1 | COc1ccc([O-])nn1 | 267 |
| CSc1ccc([S])nn1 | CSc1ccc([S-])nn1 | 275 |